# Bond strengths of OC1C=COC1 (computed, gas phase, 298.15 K, ±0.4 kcal/mol)

bond	radicals formed	bond dissociation enthalpy (kcal/mol)
C-H	OC1[C]=COC1 + hydrogen atom ([H])	119.2
C-H	OC1C=[C]OC1 + hydrogen atom ([H])	115.6
O-H	[O]C1C=COC1 + hydrogen atom ([H])	106.6
C-H	OC1[CH]OC=C1 + hydrogen atom ([H])	95.0
C-H	O[C]1C=COC1 + hydrogen atom ([H])	85.0
C-O	hydroxyl radical ([OH]) + [CH]1C=COC1	79.9